# Heats of reaction (calculated, gas phase, 298.15 K, machine-learned potential, ±0.03 eV)

reaction                                                               type                                reaction enthalpy (eV)  Gibbs energy of reaction (eV)
C#CCC1C=CNC=C1 + C → C#C + CCC1C=CNC=C1                                exchange of groups with methane     0.330                   0.339
COC1COOO1 + ClCl → ClCOC1COOO1 + Cl                                    chlorination of a saturated carbon  -1.338                  -1.329
CC(C)(C)C(O)C(=O)OCS(C)(=O)=O + O → CC(C)(C)C(O)C(=O)O + CS(=O)(=O)CO  hydrolysis of the C(=O)-O bond      0.011                   -0.087
C=CC=CC(O)C(C)=O + O → C=CC=CC(O)C(C)(O)O                              hydration of the carbonyl group     -0.288                  0.243